Bond lengths and angles (computed, isolated molecules, atoms numbered as in the SMILES, hydrogens last)

NS(=O)(=O)c1cnnc(SCO[C@H]2CC[C@@H]3CCSC[C@@H]3C2)n1:

| bond | length (Å) |
| --- | --- |
| N1-S2 | 1.624 |
| S2=O3 | 1.424 |
| S2=O4 | 1.425 |
| S2-C5 | 1.784 |
| C5:C6 | 1.384 |
| C6:N7 | 1.339 |
| N7:N8 | 1.315 |
| N8:C9 | 1.350 |
| C9-S10 | 1.744 |
| S10-C11 | 1.832 |
| C11-O12 | 1.385 |
| O12-C13 | 1.434 |
| C13-C14 | 1.519 |
| C14-C15 | 1.526 |
| C15-C16 | 1.529 |
| C16-C17 | 1.531 |
| C17-C18 | 1.522 |
| C18-S19 | 1.806 |
| S19-C20 | 1.805 |
| C20-C21 | 1.528 |
| C21-C22 | 1.532 |
| C9:N23 | 1.334 |
| N23:C5 | 1.321 |
| C22-C13 | 1.519 |
| C21-C16 | 1.538 |

| angle | value (degrees) |
| --- | --- |
| N1-S2-O3 | 108.3 |
| N1-S2-O4 | 108.4 |
| N1-S2-C5 | 103.0 |
| O3-S2-O4 | 122.7 |
| O3-S2-C5 | 106.0 |
| O4-S2-C5 | 106.7 |
| S2-C5-C6 | 120.7 |
| S2-C5-N23 | 116.8 |
| C6-C5-N23 | 122.5 |
| C5-C6-N7 | 119.8 |
| C6-N7-N8 | 119.1 |
| N7-N8-C9 | 118.7 |
| N8-C9-S10 | 112.6 |
| N8-C9-N23 | 125.6 |

NS(=O)(=O)c1cnncc1C#CCF:

| bond | length (Å) |
| --- | --- |
| N1-S2 | 1.618 |
| S2=O3 | 1.421 |
| S2=O4 | 1.422 |
| S2-C5 | 1.778 |
| C5:C6 | 1.393 |
| C6:N7 | 1.332 |
| N7:N8 | 1.332 |
| N8:C9 | 1.326 |
| C9:C10 | 1.402 |
| C10-C11 | 1.424 |
| C11#C12 | 1.207 |
| C12-C13 | 1.458 |
| C13-F14 | 1.385 |
| C10:C5 | 1.388 |

| angle | value (degrees) |
| --- | --- |
| N1-S2-O3 | 106.9 |
| N1-S2-O4 | 106.9 |
| N1-S2-C5 | 107.1 |
| O3-S2-O4 | 122.8 |
| O3-S2-C5 | 106.5 |
| O4-S2-C5 | 105.8 |
| S2-C5-C6 | 119.6 |
| S2-C5-C10 | 122.8 |
| C6-C5-C10 | 117.5 |
| C5-C6-N7 | 123.6 |
| C6-N7-N8 | 119.3 |
| N7-N8-C9 | 119.7 |
| N8-C9-C10 | 124.1 |
| C9-C10-C11 | 121.0 |

NS(=O)(=O)c1cnncc1C(=O)c1cnc(C(=O)O)cn1:

| bond | length (Å) |
| --- | --- |
| N1-S2 | 1.624 |
| S2=O3 | 1.423 |
| S2=O4 | 1.427 |
| S2-C5 | 1.771 |
| C5:C6 | 1.393 |
| C6:N7 | 1.330 |
| N7:N8 | 1.331 |
| N8:C9 | 1.329 |
| C9:C10 | 1.397 |
| C10-C11 | 1.500 |
| C11=O12 | 1.213 |
| C11-C13 | 1.493 |
| C13:C14 | 1.395 |
| C14:N15 | 1.330 |
| N15:C16 | 1.334 |
| C16-C17 | 1.503 |
| C17=O18 | 1.199 |
| C17-O19 | 1.332 |
| C16:C20 | 1.393 |
| C20:N21 | 1.330 |
| C10:C5 | 1.380 |
| N21:C13 | 1.334 |

| angle | value (degrees) |
| --- | --- |
| N1-S2-O3 | 106.5 |
| N1-S2-O4 | 111.3 |
| N1-S2-C5 | 102.0 |
| O3-S2-O4 | 121.7 |
| O3-S2-C5 | 108.0 |
| O4-S2-C5 | 105.5 |
| S2-C5-C6 | 120.0 |
| S2-C5-C10 | 122.0 |
| C6-C5-C10 | 117.9 |
| C5-C6-N7 | 123.1 |
| C6-N7-N8 | 119.4 |
| N7-N8-C9 | 119.7 |
| N8-C9-C10 | 123.9 |
| C9-C10-C11 | 121.4 |

NS(=O)(=O)c1cnnn1[C@H](O)c1ccccc1:

| bond | length (Å) |
| --- | --- |
| N1-S2 | 1.617 |
| S2=O3 | 1.419 |
| S2=O4 | 1.430 |
| S2-C5 | 1.749 |
| C5:C6 | 1.374 |
| C6:N7 | 1.355 |
| N7:N8 | 1.305 |
| N8:N9 | 1.339 |
| N9-C10 | 1.473 |
| C10-O11 | 1.382 |
| C10-C12 | 1.518 |
| C12:C13 | 1.396 |
| C13:C14 | 1.388 |
| C14:C15 | 1.393 |
| C15:C16 | 1.390 |
| C16:C17 | 1.393 |
| N9:C5 | 1.360 |
| C17:C12 | 1.390 |

| angle | value (degrees) |
| --- | --- |
| N1-S2-O3 | 106.9 |
| N1-S2-O4 | 106.0 |
| N1-S2-C5 | 108.7 |
| O3-S2-O4 | 122.4 |
| O3-S2-C5 | 105.2 |
| O4-S2-C5 | 107.0 |
| S2-C5-C6 | 128.0 |
| S2-C5-N9 | 127.5 |
| C6-C5-N9 | 104.5 |
| C5-C6-N7 | 108.4 |
| C6-N7-N8 | 108.7 |
| N7-N8-N9 | 108.4 |
| N8-N9-C10 | 119.0 |
| N8-N9-C5 | 109.9 |

NS(=O)(=O)c1cnnnc1:

| bond | length (Å) |
| --- | --- |
| N1-S2 | 1.630 |
| S2=O3 | 1.424 |
| S2=O4 | 1.424 |
| S2-C5 | 1.766 |
| C5:C6 | 1.381 |
| C6:N7 | 1.336 |
| N7:N8 | 1.323 |
| N8:N9 | 1.323 |
| N9:C10 | 1.336 |
| C10:C5 | 1.381 |

| angle | value (degrees) |
| --- | --- |
| N1-S2-O3 | 107.8 |
| N1-S2-O4 | 108.0 |
| N1-S2-C5 | 103.1 |
| O3-S2-O4 | 123.4 |
| O3-S2-C5 | 106.5 |
| O4-S2-C5 | 106.4 |
| S2-C5-C6 | 121.9 |
| S2-C5-C10 | 122.0 |
| C6-C5-C10 | 116.1 |
| C5-C6-N7 | 121.3 |
| C6-N7-N8 | 119.8 |
| N7-N8-N9 | 121.8 |
| N8-N9-C10 | 119.8 |
| N9-C10-C5 | 121.3 |

NS(=O)(=O)c1cnnnc1C(=O)Nc1nccs1:

| bond | length (Å) |
| --- | --- |
| N1-S2 | 1.615 |
| S2=O3 | 1.421 |
| S2=O4 | 1.426 |
| S2-C5 | 1.783 |
| C5:C6 | 1.385 |
| C6:N7 | 1.336 |
| N7:N8 | 1.318 |
| N8:N9 | 1.318 |
| N9:C10 | 1.337 |
| C10-C11 | 1.505 |
| C11=O12 | 1.220 |
| C11-N13 | 1.348 |
| N13-C14 | 1.387 |
| C14:N15 | 1.300 |
| N15:C16 | 1.372 |
| C16:C17 | 1.359 |
| C17:S18 | 1.718 |
| C10:C5 | 1.389 |
| S18:C14 | 1.726 |

| angle | value (degrees) |
| --- | --- |
| N1-S2-O3 | 113.0 |
| N1-S2-O4 | 106.2 |
| N1-S2-C5 | 103.2 |
| O3-S2-O4 | 121.3 |
| O3-S2-C5 | 105.7 |
| O4-S2-C5 | 105.8 |
| S2-C5-C6 | 117.7 |
| S2-C5-C10 | 127.3 |
| C6-C5-C10 | 114.7 |
| C5-C6-N7 | 122.7 |
| C6-N7-N8 | 119.6 |
| N7-N8-N9 | 120.8 |
| N8-N9-C10 | 121.4 |
| N9-C10-C11 | 114.9 |